Conformers, computed (gas phase, atoms numbered as in the SMILES, hydrogens last, ±0.004 eV)

NS(=O)(=O)[C@@H]1CCc2cc(S(=O)(=O)[C@H](Br)/C=N/O)ccc2N1:

conformer: shape, energy above the lowest (eV)
1: H23-N1-S2-O3 -2°; N1-S2-C5-C6 -65°; C9-C10-S11-O12 160°; C10-S11-C14-Br15 -179°; S11-C14-C16-N17 -101°; hydrogen bond O18-H···O4 2.01 Å, 0.000
2: H23-N1-S2-O3 -2°; N1-S2-C5-C6 68°; C9-C10-S11-O12 -19°; C10-S11-C14-Br15 -58°; S11-C14-C16-N17 -121°, 0.112
3: H23-N1-S2-O3 -2°; N1-S2-C5-C6 69°; C9-C10-S11-O12 -26°; C10-S11-C14-Br15 -174°; S11-C14-C16-N17 -119°, 0.112
4: H23-N1-S2-O3 131°; N1-S2-C5-C6 -66°; C9-C10-S11-O12 162°; C10-S11-C14-Br15 -58°; S11-C14-C16-N17 -121°, 0.127

NS(=O)(=O)[C@@H]1CCc2cnccc2[C@@H](CC[C@@H]2CCC[C@@H]3C[C@H]23)C1:

1: H25-N1-S2-O3 129°; N1-S2-C5-C6 65°; C13-C14-C15-C16 -60°; C14-C15-C16-C17 88°; C15-C16-C17-C18 -173°, 0.000
2: H25-N1-S2-O3 131°; N1-S2-C5-C6 -61°; C13-C14-C15-C16 -170°; C14-C15-C16-C17 179°; C15-C16-C17-C18 -174°, 0.051
3: H25-N1-S2-O3 -133°; N1-S2-C5-C6 -171°; C13-C14-C15-C16 -173°; C14-C15-C16-C17 175°; C15-C16-C17-C18 -177°, 0.087
4: H25-N1-S2-O3 -130°; N1-S2-C5-C6 65°; C13-C14-C15-C16 -61°; C14-C15-C16-C17 -172°; C15-C16-C17-C18 -59°, 0.100
5: H25-N1-S2-O3 2°; N1-S2-C5-C6 65°; C13-C14-C15-C16 -175°; C14-C15-C16-C17 179°; C15-C16-C17-C18 -60°, 0.104

NS(=O)(=O)[C@@H]1CCc2cnccc2[C@@H](CC[C@@H]2CCC[C@H]3C[C@H]23)C1:

1: H25-N1-S2-O3 128°; N1-S2-C5-C6 67°; C13-C14-C15-C16 -177°; C14-C15-C16-C17 176°; C15-C16-C17-C18 -173°, 0.000
2: H25-N1-S2-O3 129°; N1-S2-C5-C6 -60°; C13-C14-C15-C16 -178°; C14-C15-C16-C17 57°; C15-C16-C17-C18 -177°, 0.048
3: H25-N1-S2-O3 129°; N1-S2-C5-C6 -61°; C13-C14-C15-C16 -60°; C14-C15-C16-C17 -180°; C15-C16-C17-C18 -61°, 0.054
4: H25-N1-S2-O3 0°; N1-S2-C5-C6 -62°; C13-C14-C15-C16 -172°; C14-C15-C16-C17 177°; C15-C16-C17-C18 -172°, 0.118
5: H25-N1-S2-O3 -131°; N1-S2-C5-C6 -167°; C13-C14-C15-C16 -66°; C14-C15-C16-C17 -179°; C15-C16-C17-C18 -62°, 0.122

NS(=O)(=O)[C@@H]1CN[C@]([C@@H](C=O)CO)(C(F)(F)/C=N/O)OC1:

1: H22-N1-S2-O3 132°; N1-S2-C5-C6 61°; N7-C8-C9-C10 -52°; C8-C9-C10-O11 -155°; C8-C9-C12-O13 -69°; S2 on C5 equatorial; C9 on C8 equatorial; C14 on C8 axial; hydrogen bond N7-H···O13 2.00 Å, 0.000
2: H22-N1-S2-O3 -123°; N1-S2-C5-C6 -67°; N7-C8-C9-C10 -178°; C8-C9-C10-O11 138°; C8-C9-C12-O13 65°; hydrogen bond O13-H···N7 2.04 Å, 0.052
3: H22-N1-S2-O3 1°; N1-S2-C5-C6 -177°; N7-C8-C9-C10 171°; C8-C9-C10-O11 143°; C8-C9-C12-O13 159°; S2 on C5 equatorial; C9 on C8 equatorial; C14 on C8 axial; hydrogen bond O13-H···O11 2.21 Å, 0.068
4: H22-N1-S2-O3 125°; N1-S2-C5-C6 -175°; N7-C8-C9-C10 -48°; C8-C9-C10-O11 -166°; C8-C9-C12-O13 -65°; S2 on C5 equatorial; C9 on C8 equatorial; C14 on C8 axial; hydrogen bond N7-H···O13 2.01 Å, 0.072
5: H22-N1-S2-O3 -132°; N1-S2-C5-C6 171°; N7-C8-C9-C10 173°; C8-C9-C10-O11 141°; C8-C9-C12-O13 -76°; hydrogen bond O13-H···O11 2.12 Å, 0.085